**Computed reaction energies (gas phase, 298.15 K, ±0.6 kcal/mol)**

| reaction | reaction enthalpy (kcal/mol) |
| --- | --- |
| CC(Br)CS + methane, C ⇌ ethane, CC + SCCBr | 5.5 |
| CC(Br)CS + hydrogen chloride, Cl ⇌ CC(Cl)CS + hydrogen bromide, Br | 1.8 |
| C#CCC1=CC(O)C1 + hydrogen, [H][H] ⇌ C=CCC1=CC(O)C1 | -40.8 |
| C#CCC1=CC(O)C1 ⇌ C#CCC1=CC(=O)C1 + hydrogen, [H][H] | 11.0 |
| N#CC1CC(F)OC1=O + water, O ⇌ NC(=O)C1CC(F)OC1=O | -25.2 |
| N#CC1CC(F)OC1=O + chlorine, ClCl ⇌ N#CC1(Cl)CC(F)OC1=O + hydrogen chloride, Cl | -20.0 |
| CP(C)C1COC(=O)C1 + chlorine, ClCl ⇌ CP(C)C1COC(=O)C1Cl + hydrogen chloride, Cl | -25.5 |
| CP(C)C1COC(=O)C1 + chlorine, ClCl ⇌ CP(C)C1(Cl)COC(=O)C1 + hydrogen chloride, Cl | -30.0 |
| CCOC1CCNN1 + chlorine, ClCl ⇌ CCOC1(Cl)CCNN1 + hydrogen chloride, Cl | -33.6 |
| CCOC1CCNN1 + chlorine, ClCl ⇌ CCOC1NNCC1Cl + hydrogen chloride, Cl | -25.6 |
| CN(C)PCCl + chlorine, ClCl ⇌ CN(CCl)PCCl + hydrogen chloride, Cl | -32.2 |
| CN(C)PCCl + chlorine, ClCl ⇌ CN(C)PC(Cl)Cl + hydrogen chloride, Cl | -27.2 |
| CC(=O)OC=[N+]=[N-] + water, O ⇌ CC(=O)OCO + nitrogen, N#N | -74.4 |
| CC(=O)OC=[N+]=[N-] + water, O ⇌ acetic acid, CC(=O)O + [N-]=[N+]=CO | 0.1 |
| CS(=O)(=O)CP(=O)(O)O + chlorine, ClCl ⇌ CS(=O)(=O)C(Cl)P(=O)(O)O + hydrogen chloride, Cl | -21.7 |
| CS(=O)(=O)CP(=O)(O)O + chlorine, ClCl ⇌ O=P(O)(O)CS(=O)(=O)CCl + hydrogen chloride, Cl | -22.6 |
| O=NOCCC(F)(F)F + water, O ⇌ OCCC(F)(F)F + O=NO | 4.1 |
| O=NOCCC(F)(F)F + methane, C ⇌ CC(F)(F)F + CCON=O | -0.6 |
| FC1CCCCN1 + chlorine, ClCl ⇌ FC1NCCCC1Cl + hydrogen chloride, Cl | -29.2 |
| FC1CCCCN1 + chlorine, ClCl ⇌ FC1CC(Cl)CCN1 + hydrogen chloride, Cl | -31.5 |
| FC(F)n1ccnn1 + chlorine, ClCl ⇌ FC(F)n1cc(Cl)nn1 + hydrogen chloride, Cl | -25.1 |
| FC(F)n1ccnn1 + nitric acid, O[N+](=O)[O-] ⇌ O=[N+]([O-])c1cnnn1C(F)F + water, O | -16.7 |
| CC(=O)C=CCF + hydrogen bromide, Br ⇌ CC(=O)CC(Br)CF | -16.4 |
| CC(=O)C=CCF + chlorine, ClCl ⇌ O=C(C=CCF)CCl + hydrogen chloride, Cl | -24.6 |